## Conformers of CS(=O)(=O)[C@H]1N[C@@H]1C(F)F, calculated (gas phase, atoms numbered as in the SMILES, hydrogens last, ±0.1 kcal/mol)

| conformer | shape | relative energy (kcal/mol) |
| --- | --- | --- |
| 1 | C1-S2-C5-N6 85°; N6-C7-C8-F9 89° | 0.00 |
| 2 | C1-S2-C5-N6 -146°; N6-C7-C8-F9 -49° | 0.19 |
| 3 | C1-S2-C5-N6 87°; N6-C7-C8-F9 -40° | 0.56 |
| 4 | C1-S2-C5-N6 61°; N6-C7-C8-F9 82° | 0.70 |